Reaction enthalpies from bond strengths (computed, isolated molecules, 298.15 K, bond dissociation enthalpies in kcal/mol, machine-learned potential, ±0.6 kcal/mol)

CSCOC(=O)CS(C)(=O)=O + chlorine, ClCl → CSC(Cl)OC(=O)CS(C)(=O)=O + hydrogen chloride, Cl; broken C-H in CSCOC(=O)CS(C)(=O)=O 96.6, Cl-Cl in chlorine, ClCl 57.8; formed C-Cl in CSC(Cl)OC(=O)CS(C)(=O)=O 77.0, H-Cl in hydrogen chloride, Cl 103.0; ΔH 154.4 - 180.0 = -25.6 kcal/mol

CC(=O)ON=CS(C)(=O)=O + chlorine, ClCl → hydrogen chloride, Cl + CS(=O)(=O)C=NOC(=O)CCl; broken H-C in CC(=O)ON=CS(C)(=O)=O 98.6, Cl-Cl in chlorine, ClCl 57.8; formed H-Cl in hydrogen chloride, Cl 103.0, C-Cl in CS(=O)(=O)C=NOC(=O)CCl 75.1; ΔH 156.4 - 178.1 = -21.7 kcal/mol

CC(C)OC(=O)CCc1ccccc1 + chlorine, ClCl → chloromethylbenzene, ClCc1ccccc1 + CC(C)OC(=O)CCl; broken C-C in CC(C)OC(=O)CCc1ccccc1 74.8, Cl-Cl in chlorine, ClCl 57.8; formed C-Cl in chloromethylbenzene, ClCc1ccccc1 71.6, C-Cl in CC(C)OC(=O)CCl 76.5; ΔH 132.6 - 148.1 = -15.5 kcal/mol

CC(C)c1ccc(CCO)o1 + chloromethane, CCl → ethanol, CCO + CC(C)c1ccc(CCl)o1; broken C-C in CC(C)c1ccc(CCO)o1 71.9, C-Cl in chloromethane, CCl 83.6; formed C-C in ethanol, CCO 87.0, C-Cl in CC(C)c1ccc(CCl)o1 67.4; ΔH 155.5 - 154.4 = 1.1 kcal/mol

CCCC(=S)CCl + methane, C → CC(=S)CCl + propane, CCC; broken C-C in CCCC(=S)CCl 86.1, C-H in methane, C 104.7; formed C-C in CC(=S)CCl 86.6, C-H in propane, CCC 101.4; ΔH 190.8 - 188.0 = 2.8 kcal/mol